**Bond dissociation enthalpies, calculated (gas phase, 298.15 K, ±2 kJ/mol)**

C=CC1CCC(O)CC1:

bond: radicals formed, bond dissociation enthalpy (kJ/mol)
- C-C: vinyl radical ([CH]=C) + OC1CC[CH]CC1, 418
- C-O: C=CC1CC[CH]CC1 + hydroxyl radical ([OH]), 402
- C-H: [CH]=CC1CCC(O)CC1 + hydrogen atom ([H]), 465
- C-H: C=[C]C1CCC(O)CC1 + hydrogen atom ([H]), 451
- C-H: C=C[C]1CCC(O)CC1 + hydrogen atom ([H]), 351
- C-H: C=CC1[CH]CC(O)CC1 + hydrogen atom ([H]), 416
- C-H: C=CC1C[CH]C(O)CC1 + hydrogen atom ([H]), 419
- C-H: C=CC1CC[C](O)CC1 + hydrogen atom ([H]), 400
- O-H: C=CC1CCC([O])CC1 + hydrogen atom ([H]), 444

CC1CCC(C#N)CC1:

- C-C: methyl radical ([CH3]) + N#CC1CC[CH]CC1, 375
- C-C: CC1CC[CH]CC1 + [C]#N, 505
- C-H: [CH2]C1CCC(C#N)CC1 + hydrogen atom ([H]), 427
- C-H: C[C]1CCC(C#N)CC1 + hydrogen atom ([H]), 407
- C-H: CC1[CH]CC(C#N)CC1 + hydrogen atom ([H]), 416
- C-H: CC1C[CH]C(C#N)CC1 + hydrogen atom ([H]), 420
- C-H: CC1CC[C](C#N)CC1 + hydrogen atom ([H]), 379

CC1CCC(CN)CC1:

- C-C: methyl radical ([CH3]) + NCC1CC[CH]CC1, 374
- C-C: CC1CC[CH]CC1 + [CH2]N, 341
- C-N: [CH2]C1CCC(C)CC1 + amino radical ([NH2]), 357
- C-H: [CH2]C1CCC(CN)CC1 + hydrogen atom ([H]), 427
- C-H: C[C]1CCC(CN)CC1 + hydrogen atom ([H]), 407
- C-H: CC1[CH]CC(CN)CC1 + hydrogen atom ([H]), 415
- C-H: CC1C[CH]C(CN)CC1 + hydrogen atom ([H]), 415
- C-H: CC1CC[C](CN)CC1 + hydrogen atom ([H]), 408
- C-H: CC1CCC([CH]N)CC1 + hydrogen atom ([H]), 386
- N-H: CC1CCC(C[NH])CC1 + hydrogen atom ([H]), 414

CC1CCC(F)CC1:

- C-C: methyl radical ([CH3]) + FC1CC[CH]CC1, 374
- C-F: CC1CC[CH]CC1 + fluorine atom ([F]), 483
- C-H: [CH2]C1CCC(F)CC1 + hydrogen atom ([H]), 426
- C-H: C[C]1CCC(F)CC1 + hydrogen atom ([H]), 408
- C-H: CC1[CH]CC(F)CC1 + hydrogen atom ([H]), 415
- C-H: CC1C[CH]C(F)CC1 + hydrogen atom ([H]), 418
- C-H: CC1CC[C](F)CC1 + hydrogen atom ([H]), 411